Relaxed molecules, calculated positions (Å). Atoms in no particular order

atom,x (Å),y (Å),z (Å)
H1,-2.187,-0.308,-1.358
C2,1.165,2.101,1.226
C3,0.264,0.478,-0.414
C4,-0.336,-0.880,-0.570
H5,-0.313,0.700,1.661
N6,1.614,3.160,1.335
H7,1.297,0.030,1.434
H8,-1.939,-2.131,-1.137
C9,-1.557,-1.125,-1.045
O10,0.532,-1.847,-0.146
H11,-0.429,1.225,-0.796
H12,0.116,-2.706,-0.246
H13,1.182,0.535,-1.001
C14,0.591,0.767,1.057

Bonds of each atom but hydrogen, with their lengths:
C2: N6 1.155, C14 1.462
C3: C4 1.493, H11 1.088, H13 1.091, C14 1.534
C4: C3 1.493, C9 1.333, O10 1.367
N6: C2 1.155
C9: H1 1.078, C4 1.333, H8 1.080
O10: C4 1.367, H12 0.960
C14: C2 1.462, C3 1.534, H5 1.089, H7 1.088

Double bond: C4=C9
Triple bond: C2#N6

SMILES: C=C(O)CCC#N

Atoms in the order of the SMILES: C9, C4, O10, C3, C14, C2, N6

atom,x (Å),y (Å),z (Å)
H1,-1.526,-1.248,-1.238
H2,-2.778,-1.410,0.904
C3,-1.387,0.212,1.112
C4,-1.699,-1.249,0.925
H5,-1.296,-1.825,1.758
H6,2.825,-1.749,-0.452
C7,-2.042,1.178,0.348
C8,-0.722,2.922,1.358
F9,1.969,0.990,-2.006
C10,2.375,-1.205,-1.281
H11,-2.814,0.875,-0.349
H12,1.807,0.534,-0.078
H13,0.703,2.271,2.825
C14,2.410,0.266,-0.944
C15,-1.125,-1.778,-0.376
C16,-0.067,1.969,2.128
H17,1.062,-2.096,-3.301
H18,-2.230,3.258,-0.133
H19,-0.465,3.967,1.452
F20,3.696,0.642,-0.711
O21,0.288,-1.560,-0.317
H22,-1.322,-2.841,-0.509
N23,0.404,-2.106,-2.530
C24,0.961,-1.677,-1.476
H25,0.119,-0.118,2.599
H26,2.964,-1.367,-2.181
C27,-0.397,0.623,2.003
C28,-1.714,2.523,0.468

Bonds of each atom but hydrogen, with their lengths:
C3: C4 1.506, C7 1.395, C27 1.394
C4: H2 1.091, C3 1.506, H5 1.090, C15 1.517
C7: C3 1.395, H11 1.083, C28 1.390
C8: C16 1.389, H19 1.080, C28 1.391
F9: C14 1.359
C10: H6 1.089, C14 1.510, C24 1.503, H26 1.088
C14: F9 1.359, C10 1.510, H12 1.089, F20 1.360
C15: H1 1.088, C4 1.517, O21 1.431, H22 1.089
C16: C8 1.389, H13 1.082, C27 1.391
F20: C14 1.360
O21: C15 1.431, C24 1.345
N23: H17 1.014, C24 1.267
C24: C10 1.503, O21 1.345, N23 1.267
C27: C3 1.394, C16 1.391, H25 1.082
C28: C7 1.390, C8 1.391, H18 1.081

Double bond: N23=C24
Aromatic bonds: C3:C7, C3:C27, C7:C28, C8:C16, C8:C28, C16:C27

SMILES: N=C(CC(F)F)OCCc1ccccc1

Atoms in the order of the SMILES: N23, C24, C10, C14, F9, F20, O21, C15, C4, C3, C7, C28, C8, C16, C27

atom,x (Å),y (Å),z (Å)
F1,1.687,-3.417,0.391
H2,0.595,4.190,-0.621
C3,0.183,-1.115,1.136
C4,-1.384,1.475,-0.713
H5,1.095,-0.666,1.536
H6,1.880,-2.711,-1.457
H7,-1.269,3.157,-2.154
H8,0.595,-0.624,-0.928
H9,-1.901,-0.594,0.932
S10,0.401,2.299,0.909
C11,-0.976,-0.123,1.265
C12,-0.773,1.122,0.459
H13,-0.028,-2.011,1.720
C14,0.477,-1.503,-0.298
F15,2.795,-1.598,-0.080
H16,-2.149,0.869,-1.174
C17,1.721,-2.351,-0.442
H18,-1.103,0.123,2.320
C19,0.065,3.266,-0.466
Br20,-1.003,-2.494,-1.090
C21,-0.906,2.707,-1.243

Bonds of each atom but hydrogen, with their lengths:
F1: C17 1.353
C3: H5 1.092, C11 1.531, H13 1.090, C14 1.514
C4: C12 1.368, H16 1.079, C21 1.424
S10: C12 1.722, C19 1.714
C11: C3 1.531, H9 1.090, C12 1.497, H18 1.091
C12: C4 1.368, S10 1.722, C11 1.497
C14: C3 1.514, H8 1.088, C17 1.512, Br20 1.949
F15: C17 1.361
C17: F1 1.353, H6 1.089, C14 1.512, F15 1.361
C19: H2 1.076, S10 1.714, C21 1.363
Br20: C14 1.949
C21: C4 1.424, H7 1.079, C19 1.363

Aromatic bonds: C4:C12, C4:C21, S10:C12, S10:C19, C19:C21

SMILES: FC(F)[C@@H](Br)CCc1cccs1

Atoms in the order of the SMILES: F15, C17, F1, C14, Br20, C3, C11, C12, C4, C21, C19, S10

atom,x (Å),y (Å),z (Å)
C1,-1.016,3.080,-1.846
C2,1.163,-2.273,0.988
C3,-2.759,1.578,-2.107
H4,-0.380,3.920,-2.082
C5,0.279,2.404,0.268
H6,1.879,-4.310,1.006
C7,1.136,-3.603,1.346
C8,2.188,-1.709,0.136
C9,0.051,-3.930,2.189
H10,-1.616,-2.798,3.071
C11,-2.132,2.674,-2.627
O12,1.334,0.316,0.179
N13,2.370,-0.516,-0.298
H14,0.576,3.446,0.359
H15,2.950,-2.399,-0.208
C16,-0.730,-2.839,2.461
H17,-0.145,-4.918,2.574
C18,1.504,1.631,-0.169
O19,2.453,2.077,-0.734
H20,-0.052,2.041,1.239
H21,-3.626,1.065,-2.484
S22,-0.160,-1.425,1.697
S23,-1.993,1.034,-0.676
C24,-0.818,2.287,-0.750
H25,-2.455,3.171,-3.528

Bonds of each atom but hydrogen, with their lengths:
C1: H4 1.080, C11 1.421, C24 1.367
C2: C7 1.378, C8 1.447, S22 1.724
C3: C11 1.366, H21 1.076, S23 1.712
C5: H14 1.087, C18 1.513, H20 1.088, C24 1.501
C7: C2 1.378, H6 1.081, C9 1.412
C8: C2 1.447, N13 1.282, H15 1.084
C9: C7 1.412, C16 1.369, H17 1.078
C11: C1 1.421, C3 1.366, H25 1.078
O12: N13 1.412, C18 1.371
N13: C8 1.282, O12 1.412
C16: C9 1.369, H10 1.076, S22 1.705
C18: C5 1.513, O12 1.371, O19 1.191
O19: C18 1.191
S22: C2 1.724, C16 1.705
S23: C3 1.712, C24 1.719
C24: C1 1.367, C5 1.501, S23 1.719

Double bonds: C8=N13, C18=O19
Aromatic bonds: C1:C11, C1:C24, C2:C7, C2:S22, C3:C11, C3:S23, C7:C9, C9:C16, C16:S22, S23:C24

SMILES: O=C(Cc1cccs1)O/N=C\c1cccs1

Atoms in the order of the SMILES: O19, C18, C5, C24, C1, C11, C3, S23, O12, N13, C8, C2, C7, C9, C16, S22